Calculated conformers (gas phase, atoms numbered as in the SMILES, hydrogens last, machine-learned potential, ±0.4 kJ/mol):

N#CCC(=O)/C=C\c1ccncc1

conformer,shape,energy above the lowest (kJ/mol)
1,C2-C3-C4-O5 -141°; C3-C4-C6-C7 40°; C6-C7-C8-C9 52°,0.00
2,C2-C3-C4-O5 136°; C3-C4-C6-C7 -163°; C6-C7-C8-C9 148°,2.81
3,C2-C3-C4-O5 -143°; C3-C4-C6-C7 175°; C6-C7-C8-C9 -150°,2.95

Nc1ccc(C[C@@H](C(=O)O)C(F)(F)F)cc1

conformer,shape,energy above the lowest (kJ/mol)
1,H17-N1-C2-C3 27°; C4-C5-C6-C7 82°; C5-C6-C7-C8 67°; C6-C7-C8-O9 43°; C7-C8-O10-H24 -180°,0.00
2,H17-N1-C2-C3 26°; C4-C5-C6-C7 -102°; C5-C6-C7-C8 59°; C6-C7-C8-O9 -123°; C7-C8-O10-H24 180°,3.62
3,H17-N1-C2-C3 -156°; C4-C5-C6-C7 104°; C5-C6-C7-C8 176°; C6-C7-C8-O9 49°; C7-C8-O10-H24 -180°,9.04
4,H17-N1-C2-C3 -27°; C4-C5-C6-C7 84°; C5-C6-C7-C8 -59°; C6-C7-C8-O9 -63°; C7-C8-O10-H24 -179°,10.27
5,H17-N1-C2-C3 -28°; C4-C5-C6-C7 84°; C5-C6-C7-C8 -58°; C6-C7-C8-O9 118°; C7-C8-O10-H24 -180°,10.30

C=C[C@@H](C[C@H](C=C)C(=O)O)C(C)=O

conformer,shape,energy above the lowest (kJ/mol)
1,C1-C2-C3-C4 124°; C2-C3-C4-C5 178°; C3-C4-C5-C6 177°; C4-C5-C6-C7 117°; C4-C5-C8-O9 -98°,0.00
2,C1-C2-C3-C4 126°; C2-C3-C4-C5 -64°; C3-C4-C5-C6 -65°; C4-C5-C6-C7 113°; C4-C5-C8-O9 90°,3.49
3,C1-C2-C3-C4 125°; C2-C3-C4-C5 -160°; C3-C4-C5-C6 65°; C4-C5-C6-C7 17°; C4-C5-C8-O9 92°,5.09
4,C1-C2-C3-C4 108°; C2-C3-C4-C5 50°; C3-C4-C5-C6 -179°; C4-C5-C6-C7 115°; C4-C5-C8-O9 -87°,6.02
5,C1-C2-C3-C4 -9°; C2-C3-C4-C5 -176°; C3-C4-C5-C6 177°; C4-C5-C6-C7 112°; C4-C5-C8-O9 69°,7.28

C=C[C@H](C[C@H](C=C)C(=O)O)C(C)=O

conformer,shape,energy above the lowest (kJ/mol)
1,C1-C2-C3-C4 -123°; C2-C3-C4-C5 -178°; C3-C4-C5-C6 -54°; C4-C5-C6-C7 115°; C4-C5-C8-O9 89°,0.00
2,C1-C2-C3-C4 11°; C2-C3-C4-C5 170°; C3-C4-C5-C6 -60°; C4-C5-C6-C7 124°; C4-C5-C8-O9 33°,5.54
3,C1-C2-C3-C4 27°; C2-C3-C4-C5 64°; C3-C4-C5-C6 -178°; C4-C5-C6-C7 123°; C4-C5-C8-O9 31°,7.86
4,C1-C2-C3-C4 31°; C2-C3-C4-C5 64°; C3-C4-C5-C6 -179°; C4-C5-C6-C7 120°; C4-C5-C8-O9 -114°,9.90
5,C1-C2-C3-C4 144°; C2-C3-C4-C5 156°; C3-C4-C5-C6 -177°; C4-C5-C6-C7 116°; C4-C5-C8-O9 53°,11.85

N#CN(N)c1ncn[nH]1

conformer,shape,energy above the lowest (kJ/mol)
1,C2-N3-N4-H10 -118°; C2-N3-C5-N6 174°,0.00
2,C2-N3-N4-H10 -68°; C2-N3-C5-N6 12°,3.87

CS(=O)(=O)C[SiH2]CC#N

conformer,shape,energy above the lowest (kJ/mol)
1,C1-S2-C5-Si6 163°; S2-C5-Si6-C7 -77°; C5-Si6-C7-C8 -49°,0.00
2,C1-S2-C5-Si6 -167°; S2-C5-Si6-C7 -41°; C5-Si6-C7-C8 -173°,5.85
3,C1-S2-C5-Si6 79°; S2-C5-Si6-C7 74°; C5-Si6-C7-C8 57°,6.69
4,C1-S2-C5-Si6 -165°; S2-C5-Si6-C7 -161°; C5-Si6-C7-C8 -49°,9.20
5,C1-S2-C5-Si6 76°; S2-C5-Si6-C7 70°; C5-Si6-C7-C8 178°,9.38